## Isomers (computed, isolated molecules, 298.15 K, from a machine-learned potential, ±0.013 eV)

### C15H23N3S

isomer	relative enthalpy (eV)
c1cncc(CN[C@@H]2SCCN[C@@H]3CCCC[C@@H]23)c1	0.000
c1cncc(CN[C@@H]2SCCN[C@H]3CCCC[C@H]32)c1	0.001
c1cncc(CN[C@@H]2SCCN[C@@H]3CCCC[C@H]23)c1	0.030
c1cncc(CN[C@@H]2SCCN[C@H]3CCCC[C@@H]32)c1	0.106

### C12H20N6O3S

isomer	relative enthalpy (eV)
CN(C)/C(=N\O)c1nsc(NN)c1NC(=O)[C@@H]1CCCCO1	0.000
CN(C)/C(=N/O)c1nsc(NN)c1NC(=O)[C@@H]1CCCCO1	0.018